## Electron affinities of radicals, calculated (isolated molecules, 298.15 K, ±0.02 eV)

radical	anion	electron affinity (eV)
O=C(O)C1CCS[N]1	O=C(O)C1CCS[N-]1	1.674
C=Cc1ccnc([NH])c1	C=Cc1ccnc([NH-])c1	2.128
C=C[CH]C(=O)OCBr	C=C[CH-]C(=O)OCBr	2.215
C#CCC=NC[O]	C#CCC=NC[O-]	2.391
CN(C=O)CB([O])O	CN(C=O)CB([O-])O	3.038
[C]#CCC=NCO	[C-]#CCC=NCO	3.212